Electron affinities of radicals, computed (gas phase, 298.15 K, machine-learned potential, ±0.5 kcal/mol)

| radical | anion | electron affinity (kcal/mol) |
| --- | --- | --- |
| CC(C)C1(C([O])=O)CC1 | CC(C)C1(C(=O)[O-])CC1 | 79.9 |
| CCCC([O])CC(N)=O | CCCC([O-])CC(N)=O | 67.2 |
| CCCC(O)[CH]C(N)=O | CCCC(O)[CH-]C(N)=O | 43.5 |
| CCCC(O)CC([NH])=O | CCCC(O)CC([NH-])=O | 76.3 |
| [CH2]C(=O)Oc1ccc(C(=O)OC)s1 | [CH2-]C(=O)Oc1ccc(C(=O)OC)s1 | 60.0 |